**Calculated electron affinities of radicals (gas phase, 298.15 K, ±0.5 kcal/mol)**

{"radical": "Cc1ccc([S])nc1", "anion": "Cc1ccc([S-])nc1", "electron_affinity_kcal_per_mol": 57.8}
{"radical": "Fc1ccc([S])cn1", "anion": "Fc1ccc([S-])cn1", "electron_affinity_kcal_per_mol": 62.4}
{"radical": "N#Cc1ccc([NH])nc1", "anion": "N#Cc1ccc([NH-])nc1", "electron_affinity_kcal_per_mol": 66.4}